Calculated bond lengths and angles of CS(=O)(=O)/C=C/OCS (gas phase, atoms numbered as in the SMILES, hydrogens last)

{"bond": "C1-S2", "length_angstrom": 1.766}
{"bond": "S2=O3", "length_angstrom": 1.433}
{"bond": "S2=O4", "length_angstrom": 1.434}
{"bond": "S2-C5", "length_angstrom": 1.742}
{"bond": "C5=C6", "length_angstrom": 1.338}
{"bond": "C6-O7", "length_angstrom": 1.341}
{"bond": "O7-C8", "length_angstrom": 1.416}
{"bond": "C8-S9", "length_angstrom": 1.805}

{"angle": "C1-S2-O3", "value_degrees": 107.4}
{"angle": "C1-S2-O4", "value_degrees": 107.7}
{"angle": "C1-S2-C5", "value_degrees": 103.7}
{"angle": "O3-S2-O4", "value_degrees": 120.4}
{"angle": "O3-S2-C5", "value_degrees": 107.7}
{"angle": "O4-S2-C5", "value_degrees": 108.6}
{"angle": "S2-C5-C6", "value_degrees": 118.1}
{"angle": "C5-C6-O7", "value_degrees": 127.6}
{"angle": "C6-O7-C8", "value_degrees": 117.5}
{"angle": "O7-C8-S9", "value_degrees": 114.6}